# Proton affinities, calculated (gas phase, 298.15 K, machine-learned potential, ±2 kJ/mol)

## CSc1ccc(P(C)(C)=O)cc1

ion formed	atom	proton affinity (kJ/mol)
CSc1ccc(P(C)(C)=[OH+])cc1	O	944
C[SH+]c1ccc(P(C)(C)=O)cc1	S	830

## CC(=O)NC(N)C(=O)NCCc1ccccc1

ion formed	atom	proton affinity (kJ/mol)
CC(=O)NC([NH3+])C(=O)NCCc1ccccc1	N	954
CC(=O)NC(N)C(=[OH+])NCCc1ccccc1	O	937
CC(=[OH+])NC(N)C(=O)NCCc1ccccc1	O	925

## C[Si](C)(C)c1ccc(-c2ccncc2)[nH]1

ion formed	atom	proton affinity (kJ/mol)
C[Si](C)(C)c1ccc(-c2cc[nH+]cc2)[nH]1	N	984

## CC(C)(C)c1cnccc1C1CC1

ion formed	atom	proton affinity (kJ/mol)
CC(C)(C)c1c[nH+]ccc1C1CC1	N	981